# Deprotonation enthalpies, calculated (isolated molecules, 298.15 K, ±0.02 eV)

## CN1CCC(CN)CC1=O

| ion formed | atom | deprotonation enthalpy (eV) |
| --- | --- | --- |
| CN1CCC(CN)[CH-]C1=O | C | 16.118 |
| CN1CCC(C[NH-])CC1=O | N | 16.812 |

## COC1CCC(N)CC1

| ion formed | atom | deprotonation enthalpy (eV) |
| --- | --- | --- |
| COC1CCC([NH-])CC1 | N | 17.041 |